Conformers of Cc1ccc(C(=O)C(=O)C(F)F)cc1 (computed, gas phase, atoms numbered as in the SMILES, hydrogens last, ±0.4 kJ/mol)

conformer: shape | ΔE (kJ/mol)
1: C4-C5-C6-O7 2°; C5-C6-C8-O9 43°; C6-C8-C10-F11 61° | 0.0
2: C4-C5-C6-O7 2°; C5-C6-C8-O9 43°; C6-C8-C10-F11 61° | 0.0
3: C4-C5-C6-O7 -174°; C5-C6-C8-O9 44°; C6-C8-C10-F11 -76° | 7.8